## Bond dissociation enthalpy by substituent, computed (isolated molecules, 298.15 K, from a machine-learned potential, ±1.8 kJ/mol)

substituent: molecule, product, bond dissociation enthalpy (kJ/mol)
fluoro: CC(C)(F)CF, [CH2]C(C)(F)CF + [H], 434.2
formyl: CC(C)(F)CC=O, [CH2]C(C)(F)CC=O + [H], 433.2
isopropyl: CC(C)CC(C)(C)F, [CH2]C(C)(F)CC(C)C + [H], 432.0
tert-butyl: CC(C)(C)CC(C)(C)F, [CH2]C(C)(F)CC(C)(C)C + [H], 427.3
phenyl: CC(C)(F)Cc1ccccc1, [CH2]C(C)(F)Cc1ccccc1 + [H], 433.4
chloro: CC(C)(F)CCl, [CH2]C(C)(F)CCl + [H], 434.2
cyclopropyl: CC(C)(F)CC1CC1, [CH2]C(C)(F)CC1CC1 + [H], 432.8
cyano: CC(C)(F)CC#N, [CH2]C(C)(F)CC#N + [H], 434.8
nitro: CC(C)(F)C[N+](=O)[O-], [CH2]C(C)(F)C[N+](=O)[O-] + [H], 434.2
methylsulfonyl: CC(C)(F)CS(C)(=O)=O, [CH2]C(C)(F)CS(C)(=O)=O + [H], 432.2
hydroxy: CC(C)(F)CO, [CH2]C(C)(F)CO + [H], 432.0
dimethylamino: CN(C)CC(C)(C)F, [CH2]C(C)(F)CN(C)C + [H], 431.6

carbamoyl: CC(C)c1cccc(C(=O)OCC(N)=O)c1, CC(C)c1cccc([C]=O)c1 + NC(=O)C[O], 410.0
dimethylamino: CC(C)c1cccc(C(=O)OCN(C)C)c1, CC(C)c1cccc([C]=O)c1 + CN(C)C[O], 419.7
acetamido: CC(=O)NCOC(=O)c1cccc(C(C)C)c1, CC(=O)NC[O] + CC(C)c1cccc([C]=O)c1, 424.8
methylthio: CSCOC(=O)c1cccc(C(C)C)c1, CSC[O] + CC(C)c1cccc([C]=O)c1, 406.1
hydroxymethyl: CC(C)c1cccc(C(=O)OCCO)c1, CC(C)c1cccc([C]=O)c1 + [O]CCO, 420.1
trifluoromethyl: CC(C)c1cccc(C(=O)OCC(F)(F)F)c1, CC(C)c1cccc([C]=O)c1 + [O]CC(F)(F)F, 420.2
hydroxy: CC(C)c1cccc(C(=O)OCO)c1, CC(C)c1cccc([C]=O)c1 + [O]CO, 416.2
methoxycarbonyl: COC(=O)COC(=O)c1cccc(C(C)C)c1, COC(=O)C[O] + CC(C)c1cccc([C]=O)c1, 426.3
H: COC(=O)c1cccc(C(C)C)c1, C[O] + CC(C)c1cccc([C]=O)c1, 420.3
fluoro: CC(C)c1cccc(C(=O)OCF)c1, CC(C)c1cccc([C]=O)c1 + [O]CF, 396.7
methylsulfonyl: CC(C)c1cccc(C(=O)OCS(C)(=O)=O)c1, CC(C)c1cccc([C]=O)c1 + CS(=O)(=O)C[O], 420.4
carboxy: CC(C)c1cccc(C(=O)OCC(=O)O)c1, CC(C)c1cccc([C]=O)c1 + [O]CC(=O)O, 422.8

bromo: C=CCC(N)CBr, C=CC[CH]N + [CH2]Br, 351.1
cyano: C=CCC(N)CC#N, C=CC[CH]N + [CH2]C#N, 324.0
H: C=CCC(C)N, C=CC[CH]N + [CH3], 346.1
methylthio: C=CCC(N)CSC, C=CC[CH]N + [CH2]SC, 315.5
isopropyl: C=CCC(N)CC(C)C, C=CC[CH]N + [CH2]C(C)C, 339.4
nitro: C=CCC(N)C[N+](=O)[O-], C=CC[CH]N + [CH2][N+](=O)[O-], 348.9
acetoxy: C=CCC(N)COC(C)=O, C=CC[CH]N + [CH2]OC(C)=O, 347.2
acetamido: C=CCC(N)CNC(C)=O, C=CC[CH]N + [CH2]NC(C)=O, 327.8
phenyl: C=CCC(N)Cc1ccccc1, C=CC[CH]N + [CH2]c1ccccc1, 300.8
methoxy: C=CCC(N)COC, C=CC[CH]N + [CH2]OC, 334.6
carboxy: C=CCC(N)CC(=O)O, C=CC[CH]N + [CH2]C(=O)O, 338.1
acetyl: C=CCC(N)CC(C)=O, C=CC[CH]N + [CH2]C(C)=O, 327.3